**Bonds broken and formed, calculated (isolated molecules, 298.15 K, bond dissociation enthalpies in kcal/mol, machine-learned potential, ±0.5 kcal/mol)**

N#Cc1cc(F)no1 + hydrogen, [H][H] → hydrogen cyanide, C#N + Fc1ccon1: ΔH -8.1 kcal/mol
  broken: C-C in N#Cc1cc(F)no1 133.0, H-H in hydrogen, [H][H] 104.1
  formed: C-H in hydrogen cyanide, C#N 126.3, C-H in Fc1ccon1 118.9

C=CC(C)CNC(C)=O + methane, C → C=CC(C)CC + acetamide, CC(N)=O: ΔH 0.3 kcal/mol
  broken: C-N in C=CC(C)CNC(C)=O 97.2, C-H in methane, C 104.7
  formed: C-C in C=CC(C)CC 90.0, N-H in acetamide, CC(N)=O 111.6